Calculated positions (Å) and forces (eV/Å, ±0.009), one bond to hydrogen stretched or pressed. Atoms in the order of the SMILES, hydrogens last

molecule,bond,relaxed length (Å),length (Å),"force on H, away from its neighbour (eV/Å)",energy above the relaxed shape (eV)
C=C[C@H](N)S/C=C\c1ccc(C)cc1,C6–H21,1.084,0.998,3.816,0.152
COc1ccc([C@@H]2CC[C@@H](Br)CC2)cc1,C14–H31,1.082,1.407,-4.716,1.034
CC#C/N=C\C=C\Cl,C7–H14,1.080,1.188,-2.779,0.164
CSCOC(=S)Cc1ccccc1,C9–H21,1.083,1.191,-2.776,0.167
CSC=C=COc1ccccc1,C3–H16,1.084,0.997,3.819,0.152
O=[N+]([O-])O/C=C/CO,C5–H9,1.080,1.295,-4.258,0.563
C=Cc1cccc(/C=C/C(F)(F)F)c1,C1–H15,1.080,1.406,-4.785,1.048
FC[C@H](F)Cl,C2–H7,1.087,1.196,-2.680,0.162

## C=C[C@H](N)S/C=C\c1ccc(C)cc1

{"atoms": ["C", "C", "C", "N", "S", "C", "C", "C", "C", "C", "C", "C", "C", "C", "H", "H", "H", "H", "H", "H", "H", "H", "H", "H", "H", "H", "H", "H", "H"],
 "positions": [[-0.91, -0.169, 5.111], [-1.208, 0.674, 4.123], [-2.012, 0.314, 2.912], [-2.411, -1.067, 2.903], [-1.129, 0.887, 1.384], [0.309, -0.093, 1.519], [1.137, -0.468, 0.529], [1.054, -0.173, -0.901], [1.666, -1.054, -1.802], [1.602, -0.844, -3.169], [0.938, 0.267, -3.694], [0.894, 0.504, -5.177], [0.348, 1.157, -2.801], [0.404, 0.947, -1.427], [-1.273, -1.186, 5.112], [-0.317, 0.159, 5.951], [-0.851, 1.695, 4.15], [-2.909, 0.936, 2.882], [-1.595, -1.665, 2.848], [-2.969, -1.257, 2.082], [0.52, -0.381, 2.451], [1.969, -1.098, 0.823], [2.19, -1.92, -1.416], [2.075, -1.549, -3.842], [0.172, 1.278, -5.428], [1.869, 0.822, -5.548], [0.62, -0.405, -5.71], [-0.159, 2.033, -3.182], [-0.039, 1.678, -0.767]],
 "forces": [[-0.005, -0.001, -0.015], [0.008, -0.023, -0.003], [-0.006, 0.015, 0.0], [0.013, -0.001, -0.003], [-0.046, 0.037, -0.039], [-0.73, 1.052, -3.458], [-0.039, 0.026, -0.075], [0.001, 0.006, -0.009], [0.008, 0.0, 0.013], [0.009, -0.011, -0.009], [-0.007, 0.018, -0.007], [0.027, -0.006, 0.01], [0.014, -0.03, 0.03], [0.014, -0.027, -0.01], [0.006, 0.005, 0.006], [0.005, -0.005, 0.006], [0.002, 0.015, 0.0], [0.006, -0.002, 0.002], [-0.005, -0.003, 0.0], [-0.006, -0.005, -0.005], [0.788, -1.099, 3.568], [-0.002, 0.0, 0.017], [-0.002, 0.0, -0.004], [-0.001, 0.002, 0.002], [-0.011, 0.009, -0.002], [-0.012, -0.004, 0.0], [-0.004, -0.005, -0.008], [-0.016, 0.024, -0.013], [-0.008, 0.009, 0.008]]}

## COc1ccc([C@@H]2CC[C@@H](Br)CC2)cc1

{"atoms": ["C", "O", "C", "C", "C", "C", "C", "C", "C", "C", "Br", "C", "C", "C", "C", "H", "H", "H", "H", "H", "H", "H", "H", "H", "H", "H", "H", "H", "H", "H", "H", "H"],
 "positions": [[-1.508, 1.259, 5.107], [-1.693, 1.85, 3.837], [-1.144, 1.202, 2.773], [-0.424, 0.017, 2.857], [0.094, -0.552, 1.692], [-0.089, 0.03, 0.445], [0.48, -0.604, -0.798], [1.517, 0.293, -1.481], [2.115, -0.383, -2.714], [1.014, -0.769, -3.681], [1.789, -1.664, -5.242], [-0.019, -1.671, -3.035], [-0.61, -0.99, -1.801], [-0.82, 1.224, 0.386], [-1.341, 1.804, 1.528], [-0.449, 1.185, 5.359], [-2.004, 1.912, 5.817], [-1.959, 0.266, 5.149], [-0.256, -0.47, 3.805], [0.655, -1.475, 1.768], [0.991, -1.525, -0.494], [2.309, 0.548, -0.776], [1.038, 1.233, -1.773], [2.652, -1.287, -2.415], [2.834, 0.273, -3.205], [0.541, 0.12, -4.096], [0.465, -2.607, -2.746], [-0.801, -1.919, -3.753], [-1.337, -1.649, -1.326], [-1.152, -0.089, -2.105], [-1.034, 1.855, -0.853], [-1.905, 2.725, 1.482]],
 "forces": [[-0.001, -0.026, 0.013], [0.007, 0.005, -0.073], [0.031, -0.056, 0.018], [0.01, -0.006, 0.021], [-0.069, 0.077, 0.062], [-0.011, 0.132, -0.423], [0.007, -0.03, -0.032], [0.004, 0.037, -0.006], [0.005, -0.015, 0.018], [-0.012, -0.02, 0.009], [-0.001, 0.006, -0.005], [0.015, 0.001, 0.003], [-0.001, 0.004, -0.032], [-0.615, 1.78, -3.437], [-0.111, 0.262, -0.306], [-0.002, 0.009, 0.0], [0.003, 0.0, -0.005], [0.001, 0.007, 0.001], [0.001, -0.002, -0.009], [-0.002, 0.011, -0.028], [-0.008, 0.006, 0.007], [-0.001, -0.006, -0.007], [0.014, -0.024, 0.012], [0.005, -0.01, -0.005], [0.001, 0.008, -0.001], [-0.007, 0.007, 0.002], [0.004, -0.002, -0.005], [0.003, 0.004, 0.007], [-0.002, -0.01, 0.008], [0.005, -0.016, 0.011], [0.712, -2.106, 4.159], [0.015, -0.027, 0.021]]}

## CC#C/N=C\C=C\Cl

{"atoms": ["C", "C", "C", "N", "C", "C", "C", "Cl", "H", "H", "H", "H", "H", "H"],
 "positions": [[1.17, 1.278, -2.685], [0.252, 0.491, -1.868], [-0.505, -0.16, -1.185], [-1.412, -0.911, -0.533], [-1.318, -1.057, 0.743], [-0.299, -0.475, 1.597], [-0.308, -0.712, 2.912], [0.86, -0.058, 3.983], [1.576, 0.673, -3.495], [2.0, 1.659, -2.094], [0.651, 2.125, -3.13], [-2.077, -1.673, 1.214], [0.461, 0.149, 1.145], [-1.124, -1.391, 3.445]],
 "forces": [[0.014, 0.002, -0.028], [-0.038, -0.039, 0.045], [0.045, 0.045, -0.043], [-0.008, -0.016, 0.022], [0.0, 0.015, -0.012], [-0.083, -0.07, 0.02], [-1.747, -1.471, 1.246], [-0.063, -0.046, -0.012], [-0.007, 0.006, 0.011], [0.003, 0.002, -0.002], [-0.002, -0.001, 0.0], [0.001, -0.006, 0.003], [-0.005, -0.009, 0.027], [1.89, 1.585, -1.28]]}

## CSCOC(=S)Cc1ccccc1

{"atoms": ["C", "S", "C", "O", "C", "S", "C", "C", "C", "C", "C", "C", "C", "H", "H", "H", "H", "H", "H", "H", "H", "H", "H", "H", "H"],
 "positions": [[-1.561, 0.358, -2.081], [-0.459, -0.874, -2.801], [-0.825, -2.231, -1.697], [-0.441, -1.956, -0.345], [0.849, -2.046, -0.006], [2.039, -2.674, -0.921], [1.044, -1.423, 1.352], [0.746, 0.056, 1.274], [-0.442, 0.575, 1.786], [-0.733, 1.929, 1.66], [0.16, 2.777, 1.016], [1.348, 2.265, 0.502], [1.637, 0.912, 0.629], [-1.46, 1.256, -2.687], [-2.595, 0.021, -2.113], [-1.266, 0.584, -1.06], [-1.896, -2.404, -1.642], [-0.302, -3.11, -2.067], [0.358, -1.901, 2.055], [2.065, -1.607, 1.672], [-1.213, -0.153, 2.328], [-1.657, 2.32, 2.064], [-0.067, 3.829, 0.916], [2.047, 2.919, 0.0], [2.555, 0.512, 0.217]],
 "forces": [[-0.003, 0.02, -0.023], [0.002, -0.004, 0.009], [-0.014, -0.028, 0.006], [0.009, -0.003, 0.007], [-0.017, 0.008, -0.017], [0.009, 0.001, -0.001], [-0.012, -0.012, 0.007], [-0.099, -0.12, 0.086], [-1.62, -1.571, 1.151], [-0.148, -0.031, 0.075], [0.029, 0.011, -0.008], [0.006, 0.001, -0.022], [-0.009, 0.05, -0.003], [-0.007, -0.012, 0.012], [0.008, -0.001, -0.002], [0.003, 0.002, 0.006], [0.018, 0.009, -0.003], [-0.002, 0.007, -0.006], [0.012, 0.018, -0.017], [0.01, 0.004, 0.002], [1.796, 1.698, -1.263], [0.026, -0.005, -0.008], [0.006, -0.024, 0.006], [-0.002, -0.003, 0.001], [0.0, -0.014, 0.001]]}

## CSC=C=COc1ccccc1

{"atoms": ["C", "S", "C", "C", "C", "O", "C", "C", "C", "C", "C", "C", "H", "H", "H", "H", "H", "H", "H", "H", "H", "H"],
 "positions": [[-0.706, -2.825, 0.948], [-1.813, -1.873, 1.989], [-2.278, -0.608, 0.869], [-1.906, -0.511, -0.384], [-1.535, -0.436, -1.637], [-0.401, 0.185, -2.112], [0.407, 0.765, -1.149], [1.584, 0.125, -0.795], [2.424, 0.717, 0.142], [2.082, 1.935, 0.717], [0.898, 2.566, 0.35], [0.052, 1.984, -0.586], [-0.336, -3.647, 1.557], [0.125, -2.203, 0.62], [-1.236, -3.216, 0.083], [-2.876, 0.072, 1.287], [-2.102, -0.864, -2.451], [1.83, -0.821, -1.258], [3.347, 0.226, 0.421], [2.735, 2.393, 1.447], [0.63, 3.516, 0.791], [-0.871, 2.459, -0.886]],
 "forces": [[0.021, -0.025, 0.002], [0.038, -0.043, 0.002], [2.196, -2.5, -1.577], [0.044, -0.046, -0.027], [-0.033, -0.02, -0.006], [0.027, 0.011, -0.014], [-0.013, 0.039, 0.017], [0.004, -0.034, -0.003], [0.016, 0.015, 0.003], [0.028, -0.016, 0.023], [-0.04, 0.028, -0.008], [0.018, -0.034, -0.018], [-0.007, 0.011, -0.011], [-0.006, 0.0, 0.003], [-0.001, 0.001, 0.006], [-2.287, 2.601, 1.61], [0.009, 0.007, 0.007], [-0.004, 0.016, 0.005], [-0.015, 0.002, -0.006], [-0.008, -0.006, -0.014], [0.009, -0.004, 0.001], [0.004, -0.002, 0.005]]}

## O=[N+]([O-])O/C=C/CO

{"atoms": ["O", "N", "O", "O", "C", "C", "C", "O", "H", "H", "H", "H", "H"],
 "positions": [[2.39, 0.502, -1.56], [1.869, 1.577, -1.427], [2.121, 2.63, -1.929], [0.759, 1.662, -0.526], [0.481, 0.461, 0.11], [-0.784, 0.139, 0.342], [-1.15, -1.076, 1.132], [-1.964, -1.961, 0.381], [1.509, -0.217, 0.512], [-1.582, 0.754, -0.052], [-0.247, -1.575, 1.493], [-1.748, -0.802, 2.0], [-1.481, -2.207, -0.41]],
 "forces": [[-0.014, 0.096, -0.041], [0.126, -0.085, -0.096], [-0.027, 0.007, 0.03], [0.065, -0.233, 0.167], [3.15, -1.874, 1.129], [0.09, -0.162, 0.115], [-0.039, -0.005, 0.016], [-0.022, 0.003, 0.012], [-3.397, 2.227, -1.277], [0.033, 0.01, -0.023], [0.018, 0.014, -0.007], [0.005, 0.005, -0.01], [0.015, -0.005, -0.015]]}

## C=Cc1cccc(/C=C/C(F)(F)F)c1

{"atoms": ["C", "C", "C", "C", "C", "C", "C", "C", "C", "C", "F", "F", "F", "C", "H", "H", "H", "H", "H", "H", "H", "H", "H"],
 "positions": [[3.288, -1.445, 1.636], [2.139, -2.117, 1.517], [0.904, -1.632, 0.887], [-0.198, -2.482, 0.812], [-1.386, -2.061, 0.221], [-1.493, -0.783, -0.3], [-0.403, 0.095, -0.23], [-0.456, 1.466, -0.747], [-1.547, 2.095, -1.189], [-1.515, 3.492, -1.699], [-1.932, 3.553, -2.973], [-2.332, 4.286, -0.992], [-0.297, 4.039, -1.655], [0.781, -0.343, 0.356], [3.453, -0.137, 1.148], [4.141, -1.898, 2.119], [2.085, -3.124, 1.916], [-0.122, -3.483, 1.218], [-2.228, -2.736, 0.166], [-2.417, -0.47, -0.765], [0.482, 2.006, -0.753], [-2.528, 1.642, -1.205], [1.618, 0.34, 0.402]],
 "forces": [[0.386, 3.735, -1.427], [0.023, 0.468, -0.182], [-0.042, 0.054, -0.04], [0.02, -0.05, 0.04], [-0.029, 0.041, -0.023], [0.005, -0.019, 0.018], [-0.019, -0.019, 0.0], [-0.039, 0.029, -0.016], [0.013, -0.043, 0.013], [0.019, 0.021, -0.003], [-0.004, -0.002, -0.003], [-0.011, 0.0, 0.004], [0.004, -0.004, -0.003], [-0.013, -0.031, 0.008], [-0.512, -4.453, 1.675], [0.122, 0.273, -0.068], [0.085, 0.001, 0.022], [-0.005, 0.018, -0.013], [0.002, -0.008, -0.004], [-0.001, -0.005, 0.0], [0.012, 0.001, 0.004], [0.007, 0.004, -0.003], [-0.022, -0.011, -0.002]]}

## FC[C@H](F)Cl

{"atoms": ["F", "C", "C", "F", "Cl", "H", "H", "H"],
 "positions": [[-0.62, -1.026, -1.363], [0.17, -0.07, -0.765], [-0.168, -0.014, 0.702], [-1.441, 0.431, 0.869], [0.952, 1.109, 1.488], [-0.032, 0.896, -1.224], [1.319, -0.37, -0.907], [-0.075, -0.98, 1.189]],
 "forces": [[0.102, 0.076, 0.048], [2.267, -0.714, -0.344], [0.111, -0.053, 0.018], [0.021, 0.0, -0.035], [-0.017, 0.003, 0.015], [0.085, -0.018, -0.037], [-2.568, 0.69, 0.339], [-0.001, 0.014, -0.003]]}